Conformers of OCc1ccc2cc(S)oc2c1, computed (gas phase, atoms numbered as in the SMILES, hydrogens last, ±0.4 kJ/mol)

conformer,shape,energy above the lowest (kJ/mol)
1,H13-O1-C2-C3 -55°; O1-C2-C3-C4 -53°; C7-C8-S9-H19 -124°,0.00
2,H13-O1-C2-C3 176°; O1-C2-C3-C4 174°; C7-C8-S9-H19 -123°,3.13
3,H13-O1-C2-C3 -53°; O1-C2-C3-C4 -55°; C7-C8-S9-H19 -1°,4.58
4,H13-O1-C2-C3 -178°; O1-C2-C3-C4 -174°; C7-C8-S9-H19 -1°,8.24
5,H13-O1-C2-C3 -171°; O1-C2-C3-C4 34°; C7-C8-S9-H19 179°,9.01